**Effects of one substituent (calculated, gas phase, 298.15 K, from a machine-learned potential, ±3 kJ/mol)**

Hydrolysis of the C(=O)-O bond with O

| substituent | molecule | product | reaction enthalpy (kJ/mol) |
| --- | --- | --- | --- |
| aminomethyl | NCCOC(=O)CCc1ccccc1 | NCCO + O=C(O)CCc1ccccc1 | 17.4 |
| hydroxymethyl | O=C(CCc1ccccc1)OCCO | O=C(O)CCc1ccccc1 + OCCO | 23.4 |
| formyl | O=CCOC(=O)CCc1ccccc1 | O=C(O)CCc1ccccc1 + O=CCO | 4.7 |
| tert-butyl | CC(C)(C)COC(=O)CCc1ccccc1 | CC(C)(C)CO + O=C(O)CCc1ccccc1 | 24.7 |
| ethynyl | C#CCOC(=O)CCc1ccccc1 | C#CCO + O=C(O)CCc1ccccc1 | 13.5 |
| isopropyl | CC(C)COC(=O)CCc1ccccc1 | CC(C)CO + O=C(O)CCc1ccccc1 | 26.6 |
| dimethylamino | CN(C)COC(=O)CCc1ccccc1 | CN(C)CO + O=C(O)CCc1ccccc1 | 23.9 |
| hydroxy | O=C(CCc1ccccc1)OCO | O=C(O)CCc1ccccc1 + OCO | 14.8 |
| methoxy | COCOC(=O)CCc1ccccc1 | COCO + O=C(O)CCc1ccccc1 | 7.1 |
| mercapto | O=C(CCc1ccccc1)OCS | O=C(O)CCc1ccccc1 + OCS | 14.0 |
| vinyl | C=CCOC(=O)CCc1ccccc1 | C=CCO + O=C(O)CCc1ccccc1 | 16.8 |
| amino | NCOC(=O)CCc1ccccc1 | NCO + O=C(O)CCc1ccccc1 | 24.4 |
| H | COC(=O)CCc1ccccc1 | CO + O=C(O)CCc1ccccc1 | 20.9 |
| ethyl | CCCOC(=O)CCc1ccccc1 | CCCO + O=C(O)CCc1ccccc1 | 23.9 |
| methylthio | CSCOC(=O)CCc1ccccc1 | CSCO + O=C(O)CCc1ccccc1 | 14.8 |
| cyclopropyl | O=C(CCc1ccccc1)OCC1CC1 | O=C(O)CCc1ccccc1 + OCC1CC1 | 21.1 |
| cyano | N#CCOC(=O)CCc1ccccc1 | N#CCO + O=C(O)CCc1ccccc1 | 12.7 |
| carbamoyl | NC(=O)COC(=O)CCc1ccccc1 | NC(=O)CO + O=C(O)CCc1ccccc1 | 15.8 |
| trifluoromethyl | O=C(CCc1ccccc1)OCC(F)(F)F | O=C(O)CCc1ccccc1 + OCC(F)(F)F | 8.1 |
| acetyl | CC(=O)COC(=O)CCc1ccccc1 | CC(=O)CO + O=C(O)CCc1ccccc1 | 4.8 |
| fluoro | O=C(CCc1ccccc1)OCF | O=C(O)CCc1ccccc1 + OCF | 0.2 |
| phenyl | O=C(CCc1ccccc1)OCc1ccccc1 | O=C(O)CCc1ccccc1 + OCc1ccccc1 | 25.4 |
| bromo | O=C(CCc1ccccc1)OCBr | O=C(O)CCc1ccccc1 + OCBr | 4.7 |
| acetamido | CC(=O)NCOC(=O)CCc1ccccc1 | CC(=O)NCO + O=C(O)CCc1ccccc1 | 20.5 |
| methylsulfonyl | CS(=O)(=O)COC(=O)CCc1ccccc1 | CS(=O)(=O)CO + O=C(O)CCc1ccccc1 | 8.7 |
| carboxy | O=C(O)COC(=O)CCc1ccccc1 | O=C(O)CCc1ccccc1 + O=C(O)CO | 7.1 |
| methyl | CCOC(=O)CCc1ccccc1 | CCO + O=C(O)CCc1ccccc1 | 21.2 |
| chloro | O=C(CCc1ccccc1)OCCl | O=C(O)CCc1ccccc1 + OCCl | 4.2 |
| nitro | O=C(CCc1ccccc1)OC[N+](=O)[O-] | O=C(O)CCc1ccccc1 + O=[N+]([O-])CO | 2.4 |

Proton affinity

| substituent | molecule | product | proton affinity (kJ/mol) |
| --- | --- | --- | --- |
| methoxycarbonyl | COC(=O)C(NC(=O)c1ccccc1)OC | COC(=O)C(NC(=[OH+])c1ccccc1)OC | 918.5 |
| methylthio | COC(NC(=O)c1ccccc1)SC | COC(NC(=[OH+])c1ccccc1)SC | 923.6 |
| carbamoyl | COC(NC(=O)c1ccccc1)C(N)=O | COC(NC(=[OH+])c1ccccc1)C(N)=O | 937.9 |
| nitro | COC(NC(=O)c1ccccc1)[N+](=O)[O-] | COC(NC(=[OH+])c1ccccc1)[N+](=O)[O-] | 882.5 |
| methyl | COC(C)NC(=O)c1ccccc1 | COC(C)NC(=[OH+])c1ccccc1 | 918.9 |
| acetamido | COC(NC(C)=O)NC(=O)c1ccccc1 | COC(NC(C)=O)NC(=[OH+])c1ccccc1 | 917.3 |
| hydroxy | COC(O)NC(=O)c1ccccc1 | COC(O)NC(=[OH+])c1ccccc1 | 909.9 |
| mercapto | COC(S)NC(=O)c1ccccc1 | COC(S)NC(=[OH+])c1ccccc1 | 914.9 |
| bromo | COC(Br)NC(=O)c1ccccc1 | COC(Br)NC(=[OH+])c1ccccc1 | 896.3 |
| acetyl | COC(NC(=O)c1ccccc1)C(C)=O | COC(NC(=[OH+])c1ccccc1)C(C)=O | 901.4 |
| isopropyl | COC(NC(=O)c1ccccc1)C(C)C | COC(NC(=[OH+])c1ccccc1)C(C)C | 925.0 |
| chloro | COC(Cl)NC(=O)c1ccccc1 | COC(Cl)NC(=[OH+])c1ccccc1 | 897.1 |
| amino | COC(N)NC(=O)c1ccccc1 | COC(N)NC(=[OH+])c1ccccc1 | 940.8 |
| methoxy | COC(NC(=O)c1ccccc1)OC | COC(NC(=[OH+])c1ccccc1)OC | 927.9 |
| trifluoromethyl | COC(NC(=O)c1ccccc1)C(F)(F)F | COC(NC(=[OH+])c1ccccc1)C(F)(F)F | 875.0 |
| formyl | COC(C=O)NC(=O)c1ccccc1 | COC(C=O)NC(=[OH+])c1ccccc1 | 888.4 |
| hydroxymethyl | COC(CO)NC(=O)c1ccccc1 | COC(CO)NC(=[OH+])c1ccccc1 | 908.2 |
| ethynyl | C#CC(NC(=O)c1ccccc1)OC | C#CC(NC(=[OH+])c1ccccc1)OC | 914.7 |
| cyano | COC(C#N)NC(=O)c1ccccc1 | COC(C#N)NC(=[OH+])c1ccccc1 | 866.7 |
| aminomethyl | COC(CN)NC(=O)c1ccccc1 | COC(CN)NC(=[OH+])c1ccccc1 | 952.3 |
| acetoxy | COC(NC(=O)c1ccccc1)OC(C)=O | COC(NC(=[OH+])c1ccccc1)OC(C)=O | 936.9 |
| phenyl | COC(NC(=O)c1ccccc1)c1ccccc1 | COC(NC(=[OH+])c1ccccc1)c1ccccc1 | 936.2 |
| methylsulfonyl | COC(NC(=O)c1ccccc1)S(C)(=O)=O | COC(NC(=[OH+])c1ccccc1)S(C)(=O)=O | 908.5 |
| ethyl | CCC(NC(=O)c1ccccc1)OC | CCC(NC(=[OH+])c1ccccc1)OC | 911.7 |
| tert-butyl | COC(NC(=O)c1ccccc1)C(C)(C)C | COC(NC(=[OH+])c1ccccc1)C(C)(C)C | 916.8 |
| H | COCNC(=O)c1ccccc1 | COCNC(=[OH+])c1ccccc1 | 899.0 |
| carboxy | COC(NC(=O)c1ccccc1)C(=O)O | COC(NC(=[OH+])c1ccccc1)C(=O)O | 907.6 |
| fluoro | COC(F)NC(=O)c1ccccc1 | COC(F)NC(=[OH+])c1ccccc1 | 897.7 |
| cyclopropyl | COC(NC(=O)c1ccccc1)C1CC1 | COC(NC(=[OH+])c1ccccc1)C1CC1 | 919.7 |
| dimethylamino | COC(NC(=O)c1ccccc1)N(C)C | COC(NC(=[OH+])c1ccccc1)N(C)C | 937.1 |
| vinyl | C=CC(NC(=O)c1ccccc1)OC | C=CC(NC(=[OH+])c1ccccc1)OC | 927.2 |

| substituent | molecule | product | proton affinity (kJ/mol) |
| --- | --- | --- | --- |
| isopropyl | CC(C)COC(=O)c1cccc(S(C)(=O)=O)c1 | CC(C)C[OH+]C(=O)c1cccc(S(C)(=O)=O)c1 | 761.2 |
| methyl | CCOC(=O)c1cccc(S(C)(=O)=O)c1 | CC[OH+]C(=O)c1cccc(S(C)(=O)=O)c1 | 751.1 |
| ethynyl | C#CCOC(=O)c1cccc(S(C)(=O)=O)c1 | C#CC[OH+]C(=O)c1cccc(S(C)(=O)=O)c1 | 743.6 |
| methoxycarbonyl | COC(=O)COC(=O)c1cccc(S(C)(=O)=O)c1 | COC(=O)C[OH+]C(=O)c1cccc(S(C)(=O)=O)c1 | 779.8 |
| formyl | CS(=O)(=O)c1cccc(C(=O)OCC=O)c1 | CS(=O)(=O)c1cccc(C(=O)[OH+]CC=O)c1 | 754.9 |
| carboxy | CS(=O)(=O)c1cccc(C(=O)OCC(=O)O)c1 | CS(=O)(=O)c1cccc(C(=O)[OH+]CC(=O)O)c1 | 759.0 |
| methylsulfonyl | CS(=O)(=O)COC(=O)c1cccc(S(C)(=O)=O)c1 | CS(=O)(=O)C[OH+]C(=O)c1cccc(S(C)(=O)=O)c1 | 743.5 |
| cyclopropyl | CS(=O)(=O)c1cccc(C(=O)OCC2CC2)c1 | CS(=O)(=O)c1cccc(C(=O)[OH+]CC2CC2)c1 | 768.1 |
| methylthio | CSCOC(=O)c1cccc(S(C)(=O)=O)c1 | CSC[OH+]C(=O)c1cccc(S(C)(=O)=O)c1 | 759.8 |
| vinyl | C=CCOC(=O)c1cccc(S(C)(=O)=O)c1 | C=CC[OH+]C(=O)c1cccc(S(C)(=O)=O)c1 | 757.2 |
| hydroxy | CS(=O)(=O)c1cccc(C(=O)OCO)c1 | CS(=O)(=O)c1cccc(C(=O)[OH+]CO)c1 | 741.9 |
| tert-butyl | CC(C)(C)COC(=O)c1cccc(S(C)(=O)=O)c1 | CC(C)(C)C[OH+]C(=O)c1cccc(S(C)(=O)=O)c1 | 766.4 |
| H | COC(=O)c1cccc(S(C)(=O)=O)c1 | C[OH+]C(=O)c1cccc(S(C)(=O)=O)c1 | 741.1 |
| mercapto | CS(=O)(=O)c1cccc(C(=O)OCS)c1 | CS(=O)(=O)c1cccc(C(=O)[OH+]CS)c1 | 738.9 |
| ethyl | CCCOC(=O)c1cccc(S(C)(=O)=O)c1 | CCC[OH+]C(=O)c1cccc(S(C)(=O)=O)c1 | 756.8 |
| hydroxymethyl | CS(=O)(=O)c1cccc(C(=O)OCCO)c1 | CS(=O)(=O)c1cccc(C(=O)[OH+]CCO)c1 | 773.7 |
| acetyl | CC(=O)COC(=O)c1cccc(S(C)(=O)=O)c1 | CC(=O)C[OH+]C(=O)c1cccc(S(C)(=O)=O)c1 | 779.3 |